**Calculated heats of reaction (isolated molecules, 298.15 K, ±4 kJ/mol)**

| reaction | ΔH (kJ/mol) | Gibbs energy of reaction (kJ/mol) |
| --- | --- | --- |
| CCC(=O)NCCc1ccccc1 + O[N+](=O)[O-] (nitric acid) = CCC(=O)NCCc1ccccc1[N+](=O)[O-] + O (water) | -120.1 | -113.5 |
| CCC(=O)NCCc1ccccc1 + ClCl (chlorine) = CCC(=O)NC(Cl)Cc1ccccc1 + Cl (hydrogen chloride) | -132.3 | -129.6 |